Calculated bond dissociation enthalpy by substituent (gas phase, 298.15 K, from a machine-learned potential, ±1.8 kJ/mol):

substituent	molecule	product	bond dissociation enthalpy (kJ/mol)
trifluoromethyl	CC(CCl)CC(F)(F)F	C[CH]CC(F)(F)F + [CH2]Cl	363
mercapto	CC(CS)CCl	C[CH]CS + [CH2]Cl	364
dimethylamino	CC(CCl)CN(C)C	C[CH]CN(C)C + [CH2]Cl	368
aminomethyl	CC(CCl)CCN	C[CH]CCN + [CH2]Cl	368
carboxy	CC(CCl)CC(=O)O	C[CH]CC(=O)O + [CH2]Cl	369
hydroxy	CC(CO)CCl	C[CH]CO + [CH2]Cl	370
phenyl	CC(CCl)Cc1ccccc1	C[CH]Cc1ccccc1 + [CH2]Cl	373
methoxy	COCC(C)CCl	C[CH]COC + [CH2]Cl	373

substituent	molecule	product	bond dissociation enthalpy (kJ/mol)
carboxymethyl	O=C(O)CCc1cccc(O)c1	O=C(O)CCc1[c]ccc(O)c1 + [H]	475
H	Cc1cccc(O)c1	Cc1[c]ccc(O)c1 + [H]	475
methyl	CCc1cccc(O)c1	CCc1[c]ccc(O)c1 + [H]	475
amino	NCc1cccc(O)c1	NCc1[c]ccc(O)c1 + [H]	475
propargyl	C#CCCc1cccc(O)c1	C#CCCc1[c]ccc(O)c1 + [H]	476
4-cyanophenyl	N#Cc1ccc(Cc2cccc(O)c2)cc1	N#Cc1ccc(Cc2[c]ccc(O)c2)cc1 + [H]	476
methylthio	CSCc1cccc(O)c1	CSCc1[c]ccc(O)c1 + [H]	476
chloro	Oc1cccc(CCl)c1	Oc1cc[c]c(CCl)c1 + [H]	478

substituent	molecule	product	bond dissociation enthalpy (kJ/mol)
ethynyl	C#CCC(=N)S	C#C[CH]C(=N)S + [H]	353
carbamoyl	N=C(S)CC(N)=O	N=C(S)[CH]C(N)=O + [H]	376
2-hydroxyethyl	N=C(S)CCCO	N=C(S)[CH]CCO + [H]	381
oxiranyl	N=C(S)CC1CO1	N=C(S)[CH]C1CO1 + [H]	383
aminomethyl	N=C(S)CCN	N=C(S)[CH]CN + [H]	389
H	CC(=N)S	[CH2]C(=N)S + [H]	397